Torsional profiles (computed, isolated molecules, the rest relaxed at each angle, atoms numbered as in the SMILES, hydrogens last, ±0.4 kJ/mol)

**CCC1=CCCS1(=O)=O**

C1-C2-C3-C4 angle (degrees)  torsional energy (kJ/mol)
-150                         6
-120                         1
-90                          2
-60                          6
-30                          3
0                            0
30                           3
60                           6
90                           2
120                          1
150                          6
180                          12

**CC(=O)OCC#N**

C2-O4-C5-C6 angle (degrees)  torsional energy (kJ/mol)
-150                         2
-120                         3
-90                          0
-60                          3
-30                          19
0                            31
30                           19
60                           3
90                           0
120                          3
150                          2
180                          0

**O=C=C/C=C/Br**

C2-C3-C4-C5 angle (degrees)  torsional energy (kJ/mol)
-150                         5
-120                         17
-90                          18
-60                          11
-30                          7
0                            7
30                           7
60                           11
90                           18
120                          17
150                          5
180                          0

**c1c[nH]c(-c2ccncc2)c1**

N3-C4-C5-C6 angle (degrees)  torsional energy (kJ/mol)
-150                         1
-120                         9
-90                          16
-60                          9
-30                          1
0                            0
30                           1
60                           9
90                           16
120                          9
150                          1
180                          0

**C=CCc1cc(=O)cco1**

C2-C3-C4-C5 angle (degrees)  torsional energy (kJ/mol)
-150                         6
-120                         1
-90                          2
-60                          5
-30                          1
0                            1
30                           1
60                           5
90                           2
120                          1
150                          6
180                          11